Calculated bonds broken and formed (isolated molecules, 298.15 K, bond dissociation enthalpies in kcal/mol, from a machine-learned potential, ±0.5 kcal/mol)

CC(C)(C)CC(=O)OCO + hydrogen peroxide (OO) -> OCOO + CC(C)(C)CC(=O)O; broken O-C in CC(C)(C)CC(=O)OCO 98.6, O-O in hydrogen peroxide (OO) 50.1; formed O-O in OCOO 43.5, C-O in CC(C)(C)CC(=O)O 108.5; ΔH 148.7 - 152.0 = -3.3 kcal/mol